Reaction thermochemistry, calculated (isolated molecules, 298.15 K, ±3 kJ/mol):

reaction: type; reaction enthalpy (kJ/mol); ΔG (kJ/mol); log10 K
C=C(C)CC(=O)C(=O)CS(C)(=O)=O + hydrogen chloride, Cl → CC(C)(Cl)CC(=O)C(=O)CS(C)(=O)=O: addition of hydrogen chloride to the C=C bond; -69.4; -19.7; 3.5